# Enthalpies of homolysis, calculated (isolated molecules, 298.15 K, some bonds left out, ±0.02 eV)

## O=C(O)n1ccc(C=NO)c1S

bond: radicals formed; enthalpy of homolysis (eV)
N-O: [N]=Cc1ccn(C(=O)O)c1S + hydroxyl radical, [OH]; 2.697
S-H: O=C(O)n1ccc(C=NO)c1[S] + hydrogen atom, [H]; 2.982
C-N: O=[C]O + ON=CC1=C(S)[N]C=C1; 3.338
O-H: [O]N=Cc1ccn(C(=O)O)c1S + hydrogen atom, [H]; 3.662
C-S: O=C(O)n1[c]c(C=NO)cc1 + sulfanyl radical, [SH]; 4.109
C-H: O=C(O)n1ccc([C]=NO)c1S + hydrogen atom, [H]; 4.509
C-O: O=[C]n1ccc(C=NO)c1S + hydroxyl radical, [OH]; 4.739
C-H: O=C(O)n1c[c]c(C=NO)c1S + hydrogen atom, [H]; 5.196
C-H: O=C(O)n1[c]cc(C=NO)c1S + hydrogen atom, [H]; 5.260
C-C: O=C(O)n1cc[c]c1S + [CH]=NO; 5.265

## C#CC1C=COC=C1

C-H: C#C[C]1C=COC=C1 + hydrogen atom, [H]; 2.867
C-C: [C]#C + [CH]1C=COC=C1; 4.210
C-H: C#CC1C=[C]OC=C1 + hydrogen atom, [H]; 4.935
C-H: C#CC1[C]=COC=C1 + hydrogen atom, [H]; 4.960
C-H: [C]#CC1C=COC=C1 + hydrogen atom, [H]; 5.763

## O=[N+]([O-])c1nnco1

C-N: O=[N+][O-] + [c]1nnco1; 2.892
C-H: O=[N+]([O-])c1nn[c]o1 + hydrogen atom, [H]; 5.305

## N#CCc1ccc(C(F)(F)F)cc1

C-H: N#C[CH]c1ccc(C(F)(F)F)cc1 + hydrogen atom, [H]; 3.561
C-C: [CH2]C#N + FC(F)(F)c1cc[c]cc1; 4.090
C-C: [C]#N + [CH2]c1ccc(C(F)(F)F)cc1; 4.603
C-C: N#CCc1cc[c]cc1 + F[C](F)F; 4.754
C-H: N#CCc1[c]cc(C(F)(F)F)cc1 + hydrogen atom, [H]; 4.932
C-H: N#CCc1c[c]c(C(F)(F)F)cc1 + hydrogen atom, [H]; 4.966
C-F: N#CCc1ccc([C](F)F)cc1 + fluorine atom, [F]; 5.154

## NCCOC=CS

C-O: [CH2]CN + [O]C=CS; 2.379
S-H: NCCOC=C[S] + hydrogen atom, [H]; 3.280
C-C: [CH2]N + [CH2]OC=CS; 3.526
C-N: amino radical, [NH2] + [CH2]COC=CS; 3.785
C-S: [CH]=COCCN + sulfanyl radical, [SH]; 3.824
C-H: N[CH]COC=CS + hydrogen atom, [H]; 3.939
C-H: NC[CH]OC=CS + hydrogen atom, [H]; 4.181
C-O: NCC[O] + [CH]=CS; 4.352
N-H: [NH]CCOC=CS + hydrogen atom, [H]; 4.382
C-H: NCCOC=[C]S + hydrogen atom, [H]; 4.679
C-H: NCCO[C]=CS + hydrogen atom, [H]; 4.679

## CC(=O)NC=CCC1CC1

C-N: acetyl radical, C[C]=O + [NH]C=CCC1CC1; 3.510
C-C: [CH2]C=CNC(C)=O + [CH]1CC1; 3.528
C-H: CC(=O)NC=C[CH]C1CC1 + hydrogen atom, [H]; 3.548
C-C: methyl radical, [CH3] + O=[C]NC=CCC1CC1; 3.854
N-H: CC(=O)[N]C=CCC1CC1 + hydrogen atom, [H]; 4.044
C-H: [CH2]C(=O)NC=CCC1CC1 + hydrogen atom, [H]; 4.256
C-C: [CH]=CNC(C)=O + [CH2]C1CC1; 4.291
C-H: CC(=O)NC=CC[C]1CC1 + hydrogen atom, [H]; 4.596
C-H: CC(=O)NC=CCC1[CH]C1 + hydrogen atom, [H]; 4.723
C-H: CC(=O)N[C]=CCC1CC1 + hydrogen atom, [H]; 4.741
C-H: CC(=O)NC=[C]CC1CC1 + hydrogen atom, [H]; 4.745
C-N: CC([NH])=O + [CH]=CCC1CC1; 4.766

## C#CC(N)C(=O)OCC(N)=O

C-N: C#C[CH]C(=O)OCC(N)=O + amino radical, [NH2]; 3.059
C-H: C#C[C](N)C(=O)OCC(N)=O + hydrogen atom, [H]; 3.143
C-C: C#C[CH]N + NC(=O)CO[C]=O; 3.204
C-C: C#CC(N)C(=O)O[CH2] + N[C]=O; 3.773
C-H: C#CC(N)C(=O)O[CH]C(N)=O + hydrogen atom, [H]; 4.083
C-O: C#CC(N)[C]=O + NC(=O)C[O]; 4.276
C-N: C#CC(N)C(=O)OC[C]=O + amino radical, [NH2]; 4.387
C-C: [C]#C + N[CH]C(=O)OCC(N)=O; 4.415
N-H: C#CC([NH])C(=O)OCC(N)=O + hydrogen atom, [H]; 4.473
N-H: C#CC(N)C(=O)OCC([NH])=O + hydrogen atom, [H]; 4.967
C-H: [C]#CC(N)C(=O)OCC(N)=O + hydrogen atom, [H]; 5.757

## C#CCC(C)(C)C(N)=O

C-C: C#C[CH2] + C[C](C)C(N)=O; 3.042
C-C: C#CC[C](C)C(N)=O + methyl radical, [CH3]; 3.574
C-C: C#CC[C](C)C + N[C]=O; 3.668
C-H: C#C[CH]C(C)(C)C(N)=O + hydrogen atom, [H]; 3.842
C-N: C#CCC(C)(C)[C]=O + amino radical, [NH2]; 4.229
C-H: C#CCC([CH2])(C)C(N)=O + hydrogen atom, [H]; 4.380
N-H: C#CCC(C)(C)C([NH])=O + hydrogen atom, [H]; 4.820
C-C: [C]#C + [CH2]C(C)(C)C(N)=O; 5.424
C-H: [C]#CCC(C)(C)C(N)=O + hydrogen atom, [H]; 5.764